Calculated positions (Å), relaxed positions (Å), forces (kcal/mol/Å, ±0.2) and work on the way back, half of force times distance (kcal/mol), distorted molecules. Atoms in the order of the SMILES, hydrogens last

O=CCC(=O)OC[C@@H]1CO1

atom x y z x0 y0 z0 Fx Fy Fz work
O1 3.785 1.112 2.442 3.715 1.164 2.503 -79.3 -43.8 -29.7 0.7
C2 2.583 0.700 2.236 2.582 0.804 2.306 108.7 106.0 35.4 6.7
C3 1.766 1.329 1.191 1.789 1.244 1.101 -17.5 -62.2 -119.0 7.8
C4 0.962 0.042 0.421 0.997 0.115 0.495 32.2 -81.6 197.2 4.9
O5 0.777 -1.133 1.006 0.868 -0.978 0.984 28.7 117.5 -58.6 11.1
O6 0.462 0.365 -0.653 0.444 0.492 -0.665 -17.4 79.2 -68.3 5.6
C7 -0.304 -0.606 -1.276 -0.350 -0.512 -1.324 -79.9 70.2 -87.4 7.2
C8 -1.682 -0.656 -0.627 -1.696 -0.645 -0.689 58.5 0.6 61.6 -2.3
C9 -2.791 -1.010 -1.331 -2.868 -0.911 -1.520 -10.7 70.0 -156.1 18.6
O10 -2.705 0.438 -0.857 -2.625 0.394 -0.996 57.1 -52.3 2.6 3.3
H11 2.132 0.290 3.080 2.059 0.143 3.011 -25.0 -38.9 22.1 3.0
H12 1.017 2.119 1.369 1.076 2.012 1.414 8.8 -13.9 14.5 1.3
H13 2.380 1.663 0.273 2.446 1.694 0.361 -10.7 -2.5 41.7 1.4
H14 0.343 -1.390 -1.169 0.182 -1.462 -1.300 8.4 -74.2 -10.8 2.7
H15 -0.513 -0.192 -2.378 -0.453 -0.156 -2.345 21.8 -27.0 51.1 1.0
H16 -1.526 -1.075 0.360 -1.708 -0.967 0.344 -14.5 15.5 12.3 2.1
H17 -2.690 -0.963 -2.504 -2.747 -1.001 -2.592 0.7 -10.5 49.9 -2.0
H18 -3.726 -1.278 -1.126 -3.713 -1.431 -1.090 -69.8 -52.0 41.8 4.3

Sum of the work: 77.4 kcal/mol. Energy above the relaxed shape: 83.0 kcal/mol

NCCN(C=O)CC(N)=O

atom x y z x0 y0 z0 Fx Fy Fz work
N1 1.019 -1.778 0.142 0.961 -1.773 0.103 -62.3 17.3 17.3 1.5
C2 -0.277 -1.668 -0.526 -0.321 -1.668 -0.592 -19.3 7.8 -32.9 1.5
C3 -0.408 -0.408 -1.443 -0.358 -0.387 -1.415 179.9 -2.1 68.5 5.4
N4 0.127 0.834 -0.727 0.086 0.795 -0.696 -122.4 -27.5 2.9 3.1
C5 1.375 1.188 -0.830 1.383 1.177 -0.809 -21.5 42.0 31.3 0.0
O6 2.221 0.611 -1.397 2.238 0.565 -1.422 76.7 -59.8 -56.2 2.7
C7 -0.870 1.573 0.114 -0.828 1.549 0.131 52.5 -28.4 24.2 1.6
C8 -0.946 1.159 1.636 -0.952 1.143 1.598 109.4 -104.4 -75.5 1.9
N9 -0.111 0.123 2.129 -0.082 0.217 2.048 -18.0 91.0 -225.2 13.1
O10 -1.711 1.684 2.301 -1.782 1.703 2.292 -104.7 80.9 88.7 4.1
H11 1.114 -2.705 0.478 1.099 -2.706 0.464 13.7 -16.6 2.8 -0.1
H12 1.687 -1.490 -0.497 1.725 -1.562 -0.529 45.5 4.7 -27.4 1.1
H13 -0.460 -2.440 -1.286 -0.525 -2.499 -1.274 1.4 -10.7 9.1 0.3
H14 -1.117 -1.713 0.179 -1.116 -1.659 0.157 8.6 2.3 1.0 0.1
H15 -1.319 -0.275 -1.743 -1.370 -0.210 -1.780 -121.7 22.2 -37.5 4.5
H16 0.300 -0.516 -2.300 0.306 -0.493 -2.272 -16.3 -1.7 12.7 0.1
H17 1.582 2.093 -0.330 1.592 2.119 -0.282 5.1 36.5 21.4 1.0
H18 -0.658 2.623 0.177 -0.525 2.596 0.141 9.4 12.1 -6.1 0.6
H19 -1.852 1.492 -0.274 -1.827 1.514 -0.300 -19.4 -8.0 -11.8 -0.2
H20 -0.172 -0.049 2.992 -0.185 -0.055 3.010 -10.3 -42.9 188.3 1.9
H21 0.434 -0.376 1.455 0.478 -0.365 1.429 13.9 -14.9 4.5 0.2

Sum of the work: 44.6 kcal/mol. Energy above the relaxed shape: 42.2 kcal/mol

O=C(O)N(c1ccccc1)C1CCC1

atom x y z x0 y0 z0 Fx Fy Fz work
O1 -1.342 3.198 -0.162 -1.323 3.165 -0.195 24.2 -50.0 -32.6 1.6
C2 -0.841 2.210 -0.734 -0.831 2.211 -0.756 -3.0 27.2 2.4 0.0
O3 -0.586 2.160 -2.101 -0.603 2.191 -2.091 -18.9 44.2 16.7 0.9
N4 -0.397 1.060 -0.109 -0.445 1.049 -0.163 -25.7 22.2 -51.3 1.9
C5 0.095 -0.050 -0.841 0.146 -0.011 -0.915 73.1 17.8 -34.8 3.5
C6 1.536 -0.018 -1.146 1.523 -0.042 -1.106 -73.9 -39.6 6.9 1.1
C7 2.068 -1.094 -1.837 2.100 -1.085 -1.821 51.5 42.3 25.0 1.2
C8 1.299 -2.097 -2.295 1.302 -2.098 -2.342 -14.0 -37.5 -42.8 1.0
C9 -0.072 -2.003 -2.205 -0.075 -2.065 -2.148 -41.5 -60.8 -1.6 1.9
C10 -0.689 -1.041 -1.423 -0.654 -1.023 -1.434 32.8 17.6 3.2 0.7
C11 -0.648 0.906 1.253 -0.608 0.908 1.273 17.6 28.6 48.9 0.9
C12 -1.427 -0.317 1.755 -1.363 -0.304 1.850 49.9 108.4 106.4 7.4
C13 -0.405 -0.187 3.081 -0.402 -0.230 3.059 24.5 -105.0 -53.9 2.9
C14 0.600 0.513 2.132 0.598 0.527 2.154 -38.9 39.5 39.6 0.8
H15 -0.842 3.075 -2.447 -0.911 3.049 -2.401 9.7 -42.2 19.2 0.7
H16 2.185 0.726 -0.787 2.129 0.757 -0.702 7.9 23.6 11.6 0.6
H17 3.161 -1.096 -1.943 3.170 -1.103 -1.974 -11.9 -4.7 -4.3 0.0
H18 1.748 -2.914 -2.870 1.751 -2.908 -2.899 -5.1 6.2 8.1 -0.1
H19 -0.730 -2.868 -2.605 -0.698 -2.850 -2.555 28.2 38.5 12.0 1.1
H20 -1.726 -1.034 -1.296 -1.723 -0.979 -1.284 -31.9 0.6 4.3 0.0
H21 -1.044 1.920 1.596 -1.055 1.836 1.618 5.5 -37.7 -4.4 1.5
H22 -2.413 -0.174 2.018 -2.434 -0.201 2.017 -50.7 -1.5 0.0 0.6
H23 -1.145 -1.140 1.310 -1.167 -1.199 1.262 20.6 -97.8 -57.8 4.0
H24 -0.018 -1.223 3.538 -0.072 -1.170 3.494 -21.6 48.8 -24.8 2.4
H25 -0.781 0.347 3.872 -0.796 0.412 3.843 -21.4 37.7 35.0 0.9
H26 1.159 1.332 2.644 1.189 1.334 2.579 -3.5 -12.9 -19.8 0.6
H27 1.221 -0.195 1.650 1.249 -0.176 1.636 16.4 -13.7 -11.4 0.2

Sum of the work: 38.1 kcal/mol. Energy above the relaxed shape: 39.2 kcal/mol